**Geometry and vibrations (calculated, gas phase, Å, at the energy minimum)**

Fc1cnc2c(Nc3ncns3)cccc2n1, C10H6FN5S:

23
Fc1cnc2c(Nc3ncns3)cccc2n1 C10H6FN5S
N -2.7542 -1.3604 0.9539
C -2.3620 -1.0906 -0.2676
C -0.1188 -0.1616 1.5673
C 2.0898 0.8709 1.6319
C 1.0067 0.3194 2.2690
S -3.5471 -1.5613 -1.4437
C 0.9613 0.4847 -0.4980
H -1.0096 -0.3635 -1.6089
F 4.0636 2.0686 -2.3946
C -0.1504 -0.0838 0.1920
H 1.0046 0.2450 3.3471
N -4.5774 -2.1258 -0.2728
C 1.9433 1.0777 -2.4647
H -4.4927 -2.2316 1.7888
C -3.9920 -1.9337 0.8800
H 2.9519 1.2385 2.1673
N -1.1870 -0.5158 -0.6267
N 0.9125 0.5533 -1.8561
N 3.1434 1.5047 -0.4313
H 1.9424 1.1497 -3.5432
H -0.9535 -0.5898 2.0957
C 2.0760 0.9593 0.2267
C 3.0490 1.5462 -1.7121

Harmonic vibrations (cm^-1): 35, 46, 95, 112, 154, 207, 244, 263, 288, 324, 346, 452, 464, 519, 529, 541, 543, 616, 616, 621, 624, 660, 687, 719, 752, 774, 787, 839, 841, 866, 897, 920, 926, 928, 1001, 1009, 1074, 1089, 1172, 1180, 1233, 1238, 1250, 1308, 1317, 1339, 1392, 1401, 1428, 1468, 1509, 1530, 1562, 1601, 1626, 1640, 1662, 3196, 3200, 3220, 3226, 3250, 3564
Zero-point energy: 98.5 kcal/mol
Entropy at 298.15 K (vibrations below 60 cm^-1 counted as 60): 470.4 J/(mol K)
Rotational constants (GHz): 1.081, 0.219, 0.182

Fc1cnc2nnncc2c1C(F)F, C7H3F3N4:

17
Fc1cnc2nnncc2c1C(F)F C7H3F3N4
C 0.0705 0.3540 -0.5069
C 1.5605 -0.3157 1.4647
C -1.1657 0.2717 -1.1491
C 1.0204 1.1738 -1.1589
N -0.4852 1.6726 -2.8436
F -0.7274 -1.7917 2.2723
F 2.5706 -0.7636 0.6774
H -2.8372 -1.7044 0.8289
C -2.0208 -1.1144 0.4314
C 0.2692 -0.3591 0.7042
H 2.0148 1.3157 -0.7587
N -2.2126 -0.4608 -0.6836
N 0.7528 1.8025 -2.2740
F 1.8512 0.9684 1.7935
C -0.7972 -1.0837 1.1438
N -1.4029 0.9449 -2.3150
H 1.5389 -0.9102 2.3736

Harmonic vibrations (cm^-1): 57, 87, 112, 149, 160, 265, 269, 344, 377, 431, 457, 515, 535, 547, 598, 621, 643, 725, 751, 755, 845, 858, 930, 951, 962, 1048, 1095, 1105, 1152, 1176, 1256, 1285, 1327, 1378, 1388, 1410, 1440, 1446, 1484, 1576, 1630, 1675, 3142, 3183, 3202
Zero-point energy: 64.8 kcal/mol
Entropy at 298.15 K (vibrations below 60 cm^-1 counted as 60): 426.4 J/(mol K)
Rotational constants (GHz): 1.008, 0.671, 0.434

Fc1cncc(F)c1Cl, C5H2ClF2N:

11
Fc1cncc(F)c1Cl C5H2ClF2N
C -0.1446 1.0464 -0.3813
C 0.2465 0.7886 0.9253
F -0.7206 0.1041 -2.4541
H 0.7221 -0.6970 2.3844
Cl -0.3629 2.6339 -0.9602
H -0.3234 -2.1951 -1.3302
C 0.4158 -0.5138 1.3641
F 0.4602 1.8028 1.7581
N 0.2147 -1.5646 0.5706
C -0.3467 -0.0640 -1.1893
C -0.1612 -1.3413 -0.6875

Harmonic vibrations (cm^-1): 127, 206, 248, 278, 293, 437, 506, 563, 578, 584, 621, 733, 774, 896, 944, 1052, 1133, 1178, 1246, 1300, 1339, 1462, 1523, 1624, 1626, 3199, 3202
Zero-point energy: 39.6 kcal/mol
Entropy at 298.15 K (vibrations below 60 cm^-1 counted as 60): 347.8 J/(mol K)
Rotational constants (GHz): 1.789, 1.556, 0.832

Fc1cncc(/N=N\c2nc3nccnc3o2)n1, C9H4FN7O:

22
Fc1cncc(/N=N\c2nc3nccnc3o2)n1 C9H4FN7O
N -0.3876 1.3071 0.0964
C -0.7051 -2.4296 0.5540
C 0.4309 1.1396 1.0796
N 0.0893 1.0920 2.4512
C 1.7953 1.4339 -0.5169
C -1.1548 -0.8196 2.0196
N -0.7293 0.2519 2.8660
F 0.1605 -3.0688 -0.2188
O 1.7606 1.2263 0.8337
H 1.1051 1.9813 -4.0737
N 2.8759 1.5508 -1.2340
N -2.9104 -2.2738 1.3835
H -3.1587 -0.7676 2.7949
C 0.4745 1.4955 -0.9766
C 2.5815 1.7537 -2.5318
C -2.0308 -2.8692 0.5908
N 0.1824 1.6916 -2.2492
H -2.3538 -3.7056 -0.0114
C 1.2742 1.8202 -3.0185
N -0.2521 -1.4205 1.2428
C -2.4658 -1.2535 2.1244
H 3.4184 1.8646 -3.2057

Harmonic vibrations (cm^-1): 27, 36, 54, 113, 140, 214, 224, 253, 277, 352, 429, 440, 446, 496, 499, 518, 568, 601, 613, 642, 665, 667, 709, 733, 769, 818, 844, 869, 874, 905, 930, 953, 977, 980, 1024, 1029, 1078, 1170, 1174, 1211, 1217, 1237, 1273, 1324, 1331, 1376, 1398, 1440, 1479, 1498, 1547, 1578, 1603, 1622, 1629, 1649, 3195, 3210, 3212, 3217
Zero-point energy: 87.7 kcal/mol
Entropy at 298.15 K (vibrations below 60 cm^-1 counted as 60): 471.2 J/(mol K)
Rotational constants (GHz): 0.827, 0.305, 0.265